**Computed enthalpies of homolysis (isolated molecules, 298.15 K, some bonds left out, machine-learned potential, ±0.02 eV)**

N#CCNC(=O)NC1CO1:

| bond | radicals formed | enthalpy of homolysis (eV) |
| --- | --- | --- |
| C-C | [C]#N + [CH2]NC(=O)NC1CO1 | 4.817 |
| C-N | [CH2]C#N + [NH]C(=O)NC1CO1 | 3.542 |
| C-N | N#CC[NH] + O=[C]NC1CO1 | 4.155 |
| C-N | N#CCN[C]=O + [NH]C1CO1 | 4.029 |
| C-N | N#CCNC([NH])=O + [CH]1CO1 | 4.358 |
| C-H | N#C[CH]NC(=O)NC1CO1 + [H] | 3.685 |
| N-H | N#CC[N]C(=O)NC1CO1 + [H] | 4.510 |
| N-H | N#CCNC(=O)[N]C1CO1 + [H] | 4.422 |
| C-H | N#CCNC(=O)N[C]1CO1 + [H] | 4.374 |
| C-H | N#CCNC(=O)NC1[CH]O1 + [H] | 4.470 |

N#CCNC(=O)NCC#N:

| bond | radicals formed | enthalpy of homolysis (eV) |
| --- | --- | --- |
| C-C | [C]#N + [CH2]NC(=O)NCC#N | 4.794 |
| C-N | [CH2]C#N + N#CCNC([NH])=O | 3.526 |
| C-N | N#CC[NH] + N#CCN[C]=O | 4.148 |
| C-H | N#C[CH]NC(=O)NCC#N + [H] | 3.706 |
| N-H | N#CC[N]C(=O)NCC#N + [H] | 4.509 |

N#CCNC(=O)N[SiH3]:

| bond | radicals formed | enthalpy of homolysis (eV) |
| --- | --- | --- |
| C-C | [C]#N + [CH2]NC(=O)N[SiH3] | 4.806 |
| C-N | [CH2]C#N + [NH]C(=O)N[SiH3] | 3.545 |
| C-N | N#CC[NH] + O=[C]N[SiH3] | 4.154 |
| C-N | N#CCN[C]=O + [NH][SiH3] | 4.551 |
| N-Si | N#CCNC([NH])=O + [SiH3] | 4.685 |
| C-H | N#C[CH]NC(=O)N[SiH3] + [H] | 3.674 |
| N-H | N#CC[N]C(=O)N[SiH3] + [H] | 4.527 |
| N-H | N#CCNC(=O)[N][SiH3] + [H] | 4.818 |
| Si-H | N#CCNC(=O)N[SiH2] + [H] | 4.031 |

N#CCNC(=O)Nc1ccc(F)cc1:

| bond | radicals formed | enthalpy of homolysis (eV) |
| --- | --- | --- |
| C-C | [C]#N + [CH2]NC(=O)Nc1ccc(F)cc1 | 4.798 |
| C-N | [CH2]C#N + [NH]C(=O)Nc1ccc(F)cc1 | 3.421 |
| C-N | N#CC[NH] + O=[C]Nc1ccc(F)cc1 | 4.069 |
| C-N | N#CCN[C]=O + [NH]c1ccc(F)cc1 | 3.546 |
| C-N | N#CCNC([NH])=O + Fc1cc[c]cc1 | 4.603 |
| C-F | N#CCNC(=O)Nc1cc[c]cc1 + [F] | 5.478 |
| C-H | N#C[CH]NC(=O)Nc1ccc(F)cc1 + [H] | 3.663 |
| N-H | N#CC[N]C(=O)Nc1ccc(F)cc1 + [H] | 4.363 |
| N-H | N#CCNC(=O)[N]c1ccc(F)cc1 + [H] | 3.926 |
| C-H | N#CCNC(=O)Nc1[c]cc(F)cc1 + [H] | 4.921 |
| C-H | N#CCNC(=O)Nc1c[c]c(F)cc1 + [H] | 5.009 |

N#CNC(=O)NC(F)F:

| bond | radicals formed | enthalpy of homolysis (eV) |
| --- | --- | --- |
| C-N | [C]#N + [NH]C(=O)NC(F)F | 5.061 |
| C-N | N#C[NH] + O=[C]NC(F)F | 3.664 |
| C-N | N#CN[C]=O + [NH]C(F)F | 4.433 |
| C-N | N#CNC([NH])=O + F[CH]F | 4.503 |
| C-F | N#CNC(=O)N[CH]F + [F] | 5.216 |
| N-H | N#C[N]C(=O)NC(F)F + [H] | 4.378 |
| N-H | N#CNC(=O)[N]C(F)F + [H] | 4.948 |
| C-H | N#CNC(=O)N[C](F)F + [H] | 4.606 |

N#CNC(=O)NO:

| bond | radicals formed | enthalpy of homolysis (eV) |
| --- | --- | --- |
| C-N | N#CN[C]=O + [NH]O | 3.453 |
| N-O | N#CNC([NH])=O + [OH] | 2.950 |
| N-H | N#C[N]C(=O)NO + [H] | 4.225 |
| N-H | N#CNC(=O)[N]O + [H] | 3.629 |
| O-H | N#CNC(=O)N[O] + [H] | 3.321 |